Bond dissociation enthalpies (computed, isolated molecules, 298.15 K, from a machine-learned potential, ±0.03 eV)

CN(C)c1cc2cccc(S(C)(=O)=O)c2[nH]1:

bond	radicals formed	bond dissociation enthalpy (eV)
C-H	CN(C)c1[c]c2cccc(S(C)(=O)=O)c2[nH]1 + hydrogen atom ([H])	5.215
C-H	CN(C)c1cc2cc[c]c(S(C)(=O)=O)c2[nH]1 + hydrogen atom ([H])	4.975
C-H	CN(C)c1cc2c[c]cc(S(C)(=O)=O)c2[nH]1 + hydrogen atom ([H])	4.913
C-H	CN(C)c1cc2[c]ccc(S(C)(=O)=O)c2[nH]1 + hydrogen atom ([H])	4.902
C-N	C[N]C + CS(=O)(=O)c1cccc2c[c][nH]c12	4.510
C-H	[CH2]S(=O)(=O)c1cccc2cc(N(C)C)[nH]c12 + hydrogen atom ([H])	4.509
C-H	[CH2]N(C)c1cc2cccc(S(C)(=O)=O)c2[nH]1 + hydrogen atom ([H])	3.959
C-S	CN(C)c1cc2ccc[c]c2[nH]1 + C[S](=O)=O	3.863
N-H	CN(C)C1=Cc2cccc(S(C)(=O)=O)c2[N]1 + hydrogen atom ([H])	3.716
C-S	CN(C)c1cc2cccc([S](=O)=O)c2[nH]1 + methyl radical ([CH3])	3.121
C-N	methyl radical ([CH3]) + C[N]c1cc2cccc(S(C)(=O)=O)c2[nH]1	2.788

COP(=O)(OC)Oc1ncccc1C1CC1:

bond	radicals formed	bond dissociation enthalpy (eV)
C-C	COP(=O)(OC)Oc1[c]cccn1 + [CH]1CC1	4.996
C-H	COP(=O)(OC)Oc1nc[c]cc1C1CC1 + hydrogen atom ([H])	4.963
C-H	COP(=O)(OC)Oc1ncc[c]c1C1CC1 + hydrogen atom ([H])	4.881
O-P	methoxy radical (C[O]) + CO[P](=O)Oc1ncccc1C1CC1	4.879
C-H	COP(=O)(OC)Oc1n[c]ccc1C1CC1 + hydrogen atom ([H])	4.722
C-H	COP(=O)(OC)Oc1ncccc1C1[CH]C1 + hydrogen atom ([H])	4.710
C-O	COP([O])(=O)OC + [c]1ncccc1C1CC1	4.511
C-H	[CH2]OP(=O)(OC)Oc1ncccc1C1CC1 + hydrogen atom ([H])	4.345
C-H	COP(=O)(OC)Oc1ncccc1[C]1CC1 + hydrogen atom ([H])	4.233
O-P	CO[P](=O)OC + [O]c1ncccc1C1CC1	4.067
C-O	methyl radical ([CH3]) + COP([O])(=O)Oc1ncccc1C1CC1	3.984

C#CC1CCN(CC)C(=O)C1:

bond	radicals formed	bond dissociation enthalpy (eV)
C-H	[C]#CC1CCN(CC)C(=O)C1 + hydrogen atom ([H])	5.777
C-C	[C]#C + CCN1CC[CH]CC1=O	5.366
C-H	C#CC1CCN(C[CH2])C(=O)C1 + hydrogen atom ([H])	4.429
C-H	C#CC1[CH]CN(CC)C(=O)C1 + hydrogen atom ([H])	4.379
C-H	C#CC1[CH]C(=O)N(CC)CC1 + hydrogen atom ([H])	4.140
C-H	C#CC1CCN([CH]C)C(=O)C1 + hydrogen atom ([H])	4.095
C-N	C#CC1CC[N]C(=O)C1 + ethyl radical ([CH2]C)	4.046
C-H	C#CC1C[CH]N(CC)C(=O)C1 + hydrogen atom ([H])	3.922
C-H	C#C[C]1CCN(CC)C(=O)C1 + hydrogen atom ([H])	3.784
C-C	C#CC1CCN([CH2])C(=O)C1 + methyl radical ([CH3])	3.622

NC(=O)C=CCc1ccc(C(F)(F)F)cc1:

bond	radicals formed	bond dissociation enthalpy (eV)
C-F	NC(=O)C=CCc1ccc([C](F)F)cc1 + fluorine atom ([F])	5.178
C-H	NC(=O)C=CCc1c[c]c(C(F)(F)F)cc1 + hydrogen atom ([H])	4.948
C-H	NC(=O)C=CCc1[c]cc(C(F)(F)F)cc1 + hydrogen atom ([H])	4.919
N-H	[NH]C(=O)C=CCc1ccc(C(F)(F)F)cc1 + hydrogen atom ([H])	4.866
C-C	NC(=O)C=CCc1cc[c]cc1 + F[C](F)F	4.805
C-H	NC(=O)[C]=CCc1ccc(C(F)(F)F)cc1 + hydrogen atom ([H])	4.766
C-H	NC(=O)C=[C]Cc1ccc(C(F)(F)F)cc1 + hydrogen atom ([H])	4.698
C-C	N[C]=O + [CH]=CCc1ccc(C(F)(F)F)cc1	4.363
C-N	amino radical ([NH2]) + O=[C]C=CCc1ccc(C(F)(F)F)cc1	4.271
C-C	[CH]=CC(N)=O + [CH2]c1ccc(C(F)(F)F)cc1	3.899
C-C	[CH2]C=CC(N)=O + FC(F)(F)c1cc[c]cc1	3.797
C-H	NC(=O)C=C[CH]c1ccc(C(F)(F)F)cc1 + hydrogen atom ([H])	3.512

acetylcyclopentane (CC(=O)C1CCCC1):

bond	radicals formed	bond dissociation enthalpy (eV)
C-H	CC(=O)C1C[CH]CC1 + hydrogen atom ([H])	4.205
C-H	CC(=O)C1[CH]CCC1 + hydrogen atom ([H])	4.204
C-H	[CH2]C(=O)C1CCCC1 + hydrogen atom ([H])	4.180
C-H	CC(=O)[C]1CCCC1 + hydrogen atom ([H])	3.752
C-C	methyl radical ([CH3]) + O=[C]C1CCCC1	3.653
C-C	acetyl radical (C[C]=O) + [CH]1CCCC1	3.482

CSc1ccc2c([N+](=O)[O-])c[nH]c2c1:

bond	radicals formed	bond dissociation enthalpy (eV)
C-H	CSc1ccc2c([N+](=O)[O-])[c][nH]c2c1 + hydrogen atom ([H])	5.290
C-H	CSc1c[c]c2c([N+](=O)[O-])c[nH]c2c1 + hydrogen atom ([H])	4.984
C-H	CSc1[c]c2[nH]cc([N+](=O)[O-])c2cc1 + hydrogen atom ([H])	4.904
C-H	CSc1[c]cc2c([N+](=O)[O-])c[nH]c2c1 + hydrogen atom ([H])	4.866
C-H	[CH2]Sc1ccc2c([N+](=O)[O-])c[nH]c2c1 + hydrogen atom ([H])	4.043
N-H	CSc1ccc2c(c1)[N]C=C2[N+](=O)[O-] + hydrogen atom ([H])	3.935
C-S	C[S] + O=[N+]([O-])c1c[nH]c2c[c]ccc12	3.732
C-N	CSc1ccc2[c]c[nH]c2c1 + O=[N+][O-]	3.495
C-S	methyl radical ([CH3]) + O=[N+]([O-])c1c[nH]c2cc([S])ccc12	2.856

CC(=O)Nc1scnc1C(=O)c1ncncn1:

bond	radicals formed	bond dissociation enthalpy (eV)
C-N	CC([NH])=O + O=C(c1[c]scn1)c1ncncn1	5.294
C-H	CC(=O)Nc1s[c]nc1C(=O)c1ncncn1 + hydrogen atom ([H])	4.818
C-C	CC(=O)Nc1[c]ncs1 + O=[C]c1ncncn1	4.700
C-H	CC(=O)Nc1scnc1C(=O)c1n[c]ncn1 + hydrogen atom ([H])	4.698
N-H	CC(=O)[N]c1scnc1C(=O)c1ncncn1 + hydrogen atom ([H])	4.270
C-H	[CH2]C(=O)Nc1scnc1C(=O)c1ncncn1 + hydrogen atom ([H])	4.238
C-C	methyl radical ([CH3]) + O=[C]Nc1scnc1C(=O)c1ncncn1	4.016
C-C	CC(=O)Nc1scnc1[C]=O + [c]1ncncn1	3.999
C-N	acetyl radical (C[C]=O) + [NH]c1scnc1C(=O)c1ncncn1	3.645

CC(=O)CC(=O)c1cccc(N(C)C)c1:

bond	radicals formed	bond dissociation enthalpy (eV)
C-H	CC(=O)CC(=O)c1[c]ccc(N(C)C)c1 + hydrogen atom ([H])	4.937
C-H	CC(=O)CC(=O)c1c[c]cc(N(C)C)c1 + hydrogen atom ([H])	4.864
C-H	CC(=O)CC(=O)c1cc[c]c(N(C)C)c1 + hydrogen atom ([H])	4.829
C-H	CC(=O)CC(=O)c1[c]c(N(C)C)ccc1 + hydrogen atom ([H])	4.794
C-C	CC(=O)C[C]=O + CN(C)c1c[c]ccc1	4.323
C-H	[CH2]C(=O)CC(=O)c1cccc(N(C)C)c1 + hydrogen atom ([H])	4.157
C-N	CC(=O)CC(=O)c1c[c]ccc1 + C[N]C	4.143
C-H	CC(=O)[CH]C(=O)c1cccc(N(C)C)c1 + hydrogen atom ([H])	3.999
C-H	[CH2]N(C)c1cccc(C(=O)CC(C)=O)c1 + hydrogen atom ([H])	3.902
C-C	methyl radical ([CH3]) + CN(C)c1cccc(C(=O)C[C]=O)c1	3.729
C-C	[CH2]C(C)=O + CN(C)c1cccc([C]=O)c1	3.391
C-C	acetyl radical (C[C]=O) + [CH2]C(=O)c1cccc(N(C)C)c1	3.369
C-N	C[N]c1cccc(C(=O)CC(C)=O)c1 + methyl radical ([CH3])	3.069